Tautomeric equilibria, calculated (gas phase, 298.15 K, from a machine-learned potential, ±0.018 eV):

tautomer A                tautomer B               ΔH (A to B) (eV)  ΔG (A to B) (eV)
CC(O)=C(C)CS              CC(=O)C(C)CS             -0.463            -0.467
C=C(O)C(C)CS              CC(=O)C(C)CS             -0.509            -0.525
CC(O)=C(C)CS(C)(=O)=O     CC(=O)C(C)CS(C)(=O)=O    -0.332            -0.346
C=C(O)C(C)CS(C)(=O)=O     CC(=O)C(C)CS(C)(=O)=O    -0.524            -0.576
C=C(O)C(C)C=[N+]([O-])O   CC(=O)C(C)C[N+](=O)[O-]  -0.971            -1.023
C=C(O)C(C)=C[NH+]([O-])O  CC(=O)C(C)C[N+](=O)[O-]  -1.854            -1.936
CC(=O)C(C)=C[NH+]([O-])O  CC(=O)C(C)C[N+](=O)[O-]  -1.433            -1.425
CC(O)=C(C)C[N+](=O)[O-]   CC(=O)C(C)C[N+](=O)[O-]  -0.389            -0.406
CC(O)=CC(C)C(C)(C)C       CC(=O)CC(C)C(C)(C)C      -0.395            -0.415
C=C(O)CC(C)C(C)(C)C       CC(=O)CC(C)C(C)(C)C      -0.511            -0.539
C=C(O)CC(C)C(C)=O         CC(=O)CC(C)C(C)=O        -0.517            -0.572
C=C(O)C(C)CC(C)=O         CC(=O)CC(C)C(C)=O        -0.535            -0.582
C=C(O)CC(C)=C(C)O         CC(=O)CC(C)C(C)=O        -0.995            -1.040
CC(=O)C(C)C=C(C)O         CC(=O)CC(C)C(C)=O        -0.401            -0.458
C=C(O)CC(C)C(F)(F)F       CC(=O)CC(C)C(F)(F)F      -0.508            -0.539
CC(O)=CC(C)C(F)(F)F       CC(=O)CC(C)C(F)(F)F      -0.471            -0.496
CC(O)=CC(C)C1CC1          CC(=O)CC(C)C1CC1         -0.468            -0.500
C=C(O)CC(C)C1CC1          CC(=O)CC(C)C1CC1         -0.511            -0.546
C=C(O)CC(C)N(C)C          CC(=O)CC(C)N(C)C         -0.356            -0.411
CC(O)=CC(C)N(C)C          CC(=O)CC(C)N(C)C         -0.212            -0.266